Calculated conformers of CS/C=C(\C)C(C)=O (gas phase, atoms numbered as in the SMILES, hydrogens last, ±0.004 eV)

conformer: shape | energy above the lowest (eV)
- 1: C1-S2-C3-C4 -174°; C3-C4-C6-C7 -1° | 0.000
- 2: C1-S2-C3-C4 -179°; C3-C4-C6-C7 0° | 0.001
- 3: C1-S2-C3-C4 -176°; C3-C4-C6-C7 -178° | 0.051